Computed enthalpies of homolysis (gas phase, 298.15 K, ±0.5 kcal/mol)

CC(C)(C)c1cscn1

bond: radicals formed, enthalpy of homolysis (kcal/mol)
C-C: [CH3] + C[C](C)c1cscn1, 76.9
C-C: C[C](C)C + [c]1cscn1, 104.0
C-H: [CH2]C(C)(C)c1cscn1 + [H], 102.7
C-H: CC(C)(C)c1[c]scn1 + [H], 118.2
C-H: CC(C)(C)c1cs[c]n1 + [H], 111.0

NC(=O)CSCS

C-N: [NH2] + O=[C]CSCS, 100.0
C-C: N[C]=O + [CH2]SCS, 81.3
C-S: [CH2]C(N)=O + [S]CS, 71.8
C-S: NC(=O)C[S] + [CH2]S, 68.0
C-S: [CH2]SCC(N)=O + [SH], 67.9
N-H: [NH]C(=O)CSCS + [H], 113.1
C-H: NC(=O)[CH]SCS + [H], 90.1
C-H: NC(=O)CS[CH]S + [H], 90.1
S-H: NC(=O)CSC[S] + [H], 88.1